Conformers, computed (isolated molecules, atoms numbered as in the SMILES, hydrogens last, machine-learned potential, ±0.4 kJ/mol)

**CCCCOc1ccccc1C(=O)N(C)C**

conformer,shape,relative energy (kJ/mol)
1,C1-C2-C3-C4 179°; C2-C3-C4-O5 -64°; C3-C4-O5-C6 178°; C4-O5-C6-C7 3°; C10-C11-C12-O13 -61°,0.00
2,C1-C2-C3-C4 58°; C2-C3-C4-O5 56°; C3-C4-O5-C6 176°; C4-O5-C6-C7 2°; C10-C11-C12-O13 -61°,0.20
3,C1-C2-C3-C4 179°; C2-C3-C4-O5 62°; C3-C4-O5-C6 173°; C4-O5-C6-C7 6°; C10-C11-C12-O13 -63°,0.21
4,C1-C2-C3-C4 -59°; C2-C3-C4-O5 -57°; C3-C4-O5-C6 177°; C4-O5-C6-C7 6°; C10-C11-C12-O13 -61°,0.91
5,C1-C2-C3-C4 -179°; C2-C3-C4-O5 -179°; C3-C4-O5-C6 179°; C4-O5-C6-C7 3°; C10-C11-C12-O13 -58°,2.04

**COC(=O)[C@]12CCC[C@@H]1SCO2**

conformer,shape,relative energy (kJ/mol)
1,C1-O2-C3-O4 2°; O2-C3-C5-C6 -135°,0.00
2,C1-O2-C3-O4 -2°; O2-C3-C5-C6 47°,3.34

**CS[C@H]1O[C@H](N(C)C)[C@](F)(Cl)[C@@H]1Cl**

conformer,shape,relative energy (kJ/mol)
1,C1-S2-C3-O4 68°; O4-C5-N6-C7 82°,0.00
2,C1-S2-C3-O4 65°; O4-C5-N6-C7 62°,4.51
3,C1-S2-C3-O4 -59°; O4-C5-N6-C7 -34°,6.38
4,C1-S2-C3-O4 67°; O4-C5-N6-C7 -59°,8.00